Enthalpies of isomers, computed (isolated molecules, 298.15 K)

C13H18N4O2 (±1.2 kJ/mol):

isomer: relative enthalpy (kJ/mol)
- O=C(Oc1nc[nH]n1)[C@@]12N[C@@H]1CCC[C@H]1CCC[C@@H]12: 0
- O=C(Oc1nc[nH]n1)[C@@]12N[C@@H]1CCC[C@@H]1CCC[C@H]12: 3
- O=C(Oc1nc[nH]n1)[C@@]12N[C@@H]1CCC[C@@H]1CCC[C@@H]12: 15
- O=C(Oc1nc[nH]n1)[C@@]12N[C@@H]1CCC[C@H]1CCC[C@H]12: 16

C11H10FNO2 (±1 kJ/mol):

- O=C(O)C/N=C/C=C/c1ccc(F)cc1: 0
- O=C(O)C/N=C\C=C\c1ccc(F)cc1: 7
- O=C(O)C/N=C/C=C\c1ccc(F)cc1: 13
- O=C(O)C/N=C\C=C/c1ccc(F)cc1: 20

C12H27NSi (±3 kJ/mol):

- CC(C)(C)[C@@H]1CCN[C@H]([Si](C)(C)C)C1: 0
- CC(C)(C)[C@@H]1CC[C@@H]([Si](C)(C)C)NC1: 0

C12H14N2O3S (±1.2 kJ/mol):

- O=C(O[C@@H]1CCCSC1)/C(=N\O)c1cccnc1: 0
- O=C(O[C@@H]1CCCSC1)/C(=N/O)c1cccnc1: 12

C8H13NO2 (±0.9 kJ/mol):

- C=C[C@@H]1CCC[C@@H](C(=O)O)N1: 0
- C=C[C@@H]1CCC[C@H](C(=O)O)N1: 1

C11H14N2O2 (±1 kJ/mol):

- N[C@@H]1CC[C@H](c2ccc([N+](=O)[O-])cc2)C1: 0
- N[C@@H]1CC[C@@H](c2ccc([N+](=O)[O-])cc2)C1: 3

C5H9BO4S (±0.9 kJ/mol):

- CSCOC(=O)/C=C\B(O)O: 0
- CSCOC(=O)/C=C/B(O)O: 13

C7H13NO2S (±0.9 kJ/mol):

- C[C@@H](S)O[C@@H]1CNC[C@H]1C=O: 0
- C[C@@H](S)O[C@H]1CNC[C@@H]1C=O: 1
- C[C@@H](S)O[C@H]1CNC[C@H]1C=O: 3
- C[C@@H](S)O[C@@H]1CNC[C@@H]1C=O: 6